# Conformers, calculated (gas phase, atoms numbered as in the SMILES, hydrogens last, machine-learned potential, ±0.4 kJ/mol)

## CC(C)c1cc(C#N)ncc1/N=N/C1(P(C)C)CC1

| conformer | shape | energy above the lowest (kJ/mol) |
| --- | --- | --- |
| 1 | C1-C2-C4-C5 -23°; C10-C11-N12-N13 -33°; N12-N13-C14-P15 177°; N13-C14-P15-C16 -51° | 0.00 |
| 2 | C1-C2-C4-C5 -102°; C10-C11-N12-N13 37°; N12-N13-C14-P15 -170°; N13-C14-P15-C16 -50° | 0.38 |
| 3 | C1-C2-C4-C5 121°; C10-C11-N12-N13 -27°; N12-N13-C14-P15 -156°; N13-C14-P15-C16 -51° | 6.12 |
| 4 | C1-C2-C4-C5 -23°; C10-C11-N12-N13 -32°; N12-N13-C14-P15 174°; N13-C14-P15-C16 77° | 11.21 |

## CC(C)c1cc(C(=O)N[C@@H]2C[C@@H](F)N2C(N)=O)co1

| conformer | shape | energy above the lowest (kJ/mol) |
| --- | --- | --- |
| 1 | C1-C2-C4-C5 -6°; C5-C6-C7-O8 177°; C6-C7-N9-C10 -170°; C7-N9-C10-C11 -72°; C12-N14-C15-N16 33°; hydrogen bond N9-H···O17 2.13 Å | 0.00 |
| 2 | C1-C2-C4-C5 117°; C5-C6-C7-O8 170°; C6-C7-N9-C10 179°; C7-N9-C10-C11 -163°; C12-N14-C15-N16 154°; hydrogen bond N16-H···O8 1.95 Å | 1.03 |
| 3 | C1-C2-C4-C5 4°; C5-C6-C7-O8 -12°; C6-C7-N9-C10 -171°; C7-N9-C10-C11 -73°; C12-N14-C15-N16 33°; hydrogen bond N9-H···O17 2.13 Å | 1.49 |
| 4 | C1-C2-C4-C5 120°; C5-C6-C7-O8 -3°; C6-C7-N9-C10 -170°; C7-N9-C10-C11 -71°; C12-N14-C15-N16 33°; hydrogen bond N9-H···O17 2.12 Å | 1.50 |
| 5 | C1-C2-C4-C5 117°; C5-C6-C7-O8 179°; C6-C7-N9-C10 168°; C7-N9-C10-C11 49°; C12-N14-C15-N16 25° | 1.51 |

## CC(C)c1cc(C(=O)N[C@@H]2C[C@H](F)N2C(N)=O)co1

| conformer | shape | energy above the lowest (kJ/mol) |
| --- | --- | --- |
| 1 | C1-C2-C4-C5 120°; C5-C6-C7-O8 171°; C6-C7-N9-C10 -178°; C7-N9-C10-C11 -172°; C12-N14-C15-N16 154°; hydrogen bond N16-H···O8 1.91 Å | 0.00 |
| 2 | C1-C2-C4-C5 -115°; C5-C6-C7-O8 -16°; C6-C7-N9-C10 -178°; C7-N9-C10-C11 -171°; C12-N14-C15-N16 154°; hydrogen bond N16-H···O8 1.91 Å | 1.74 |
| 3 | C1-C2-C4-C5 -120°; C5-C6-C7-O8 175°; C6-C7-N9-C10 -170°; C7-N9-C10-C11 -66°; C12-N14-C15-N16 -28° | 15.69 |
| 4 | C1-C2-C4-C5 118°; C5-C6-C7-O8 180°; C6-C7-N9-C10 -171°; C7-N9-C10-C11 -66°; C12-N14-C15-N16 17°; hydrogen bond N9-H···O17 2.26 Å | 16.82 |

## CC(C)c1cc(C(=O)O)c(NC(=O)n2cnnn2)cc1C(C)(C)C

| conformer | shape | energy above the lowest (kJ/mol) |
| --- | --- | --- |
| 1 | C1-C2-C4-C5 -30°; C5-C6-C7-O8 178°; C6-C7-O9-H33 180°; C6-C10-N11-C12 -176°; C10-N11-C12-O13 0°; hydrogen bond N11-H···O8 1.84 Å | 0.00 |
| 2 | C1-C2-C4-C5 -62°; C5-C6-C7-O8 -179°; C6-C7-O9-H33 180°; C6-C10-N11-C12 -179°; C10-N11-C12-O13 -4°; hydrogen bond N11-H···O8 1.79 Å | 6.11 |
| 3 | C1-C2-C4-C5 93°; C5-C6-C7-O8 -179°; C6-C7-O9-H33 -180°; C6-C10-N11-C12 176°; C10-N11-C12-O13 1°; hydrogen bond N11-H···O8 1.84 Å | 21.77 |
| 4 | C1-C2-C4-C5 -92°; C5-C6-C7-O8 180°; C6-C7-O9-H33 180°; C6-C10-N11-C12 -177°; C10-N11-C12-O13 -2°; hydrogen bond N11-H···O8 1.78 Å | 23.01 |
| 5 | C1-C2-C4-C5 62°; C5-C6-C7-O8 2°; C6-C7-O9-H33 -179°; C6-C10-N11-C12 179°; C10-N11-C12-O13 -5° | 25.77 |

## CC(C)c1cc(C(C)(C)C)nc2c1CCN2

| conformer | shape | energy above the lowest (kJ/mol) |
| --- | --- | --- |
| 1 | C1-C2-C4-C5 -67°; C5-C6-C7-C8 120° | 0.00 |
| 2 | C1-C2-C4-C5 107°; C5-C6-C7-C8 -1° | 1.92 |
| 3 | C1-C2-C4-C5 108°; C5-C6-C7-C8 -177° | 7.06 |

## CC(C)c1cc([C@@H](C)/C=N/O)c2cncnc2c1C(C)C

| conformer | shape | energy above the lowest (kJ/mol) |
| --- | --- | --- |
| 1 | C1-C2-C4-C5 95°; C5-C6-C7-C8 -19°; C6-C7-C9-N10 119°; C9-N10-O11-H35 179°; C17-C18-C19-C20 67° | 0.00 |
| 2 | C1-C2-C4-C5 63°; C5-C6-C7-C8 -18°; C6-C7-C9-N10 119°; C9-N10-O11-H35 179°; C17-C18-C19-C20 -116° | 0.62 |
| 3 | C1-C2-C4-C5 -96°; C5-C6-C7-C8 111°; C6-C7-C9-N10 -130°; C9-N10-O11-H35 -179°; C17-C18-C19-C20 60° | 3.48 |
| 4 | C1-C2-C4-C5 -95°; C5-C6-C7-C8 113°; C6-C7-C9-N10 8°; C9-N10-O11-H35 178°; C17-C18-C19-C20 61° | 9.31 |
| 5 | C1-C2-C4-C5 114°; C5-C6-C7-C8 111°; C6-C7-C9-N10 -130°; C9-N10-O11-H35 -179°; C17-C18-C19-C20 64° | 10.24 |